Computed conformers of CS(=O)(=O)/C=C\C#N (gas phase, atoms numbered as in the SMILES, hydrogens last, ±0.004 eV):

conformer	shape	energy above the lowest (eV)
1	C1-S2-C5-C6 65°	0.000
2	C1-S2-C5-C6 180°	0.117